Bonds broken and formed (calculated, isolated molecules, 298.15 K, bond dissociation enthalpies in kJ/mol, machine-learned potential, ±2 kJ/mol)

OCCC=Cc1ccccc1 + CCl (chloromethane) → C (methane) + OCC(Cl)C=Cc1ccccc1: ΔH -28.4 kJ/mol
  broken: H-C in OCCC=Cc1ccccc1 345.0, C-Cl in CCl (chloromethane) 349.7
  formed: H-C in C (methane) 438.0, C-Cl in OCC(Cl)C=Cc1ccccc1 285.1

SC=CCC1CC1 + F (hydrogen fluoride) → FC=CS + CC1CC1 (methylcyclopropane): ΔH 51.3 kJ/mol
  broken: C-C in SC=CCC1CC1 411.1, F-H in F (hydrogen fluoride) 570.3
  formed: C-F in FC=CS 517.9, C-H in CC1CC1 (methylcyclopropane) 412.2